A relaxed molecule: computed positions (Å); atoms in no particular order

H1: at (0.401, 1.076, 1.511)
F2: at (-2.692, 0.297, -1.246)
F3: at (2.346, 0.861, 1.975)
C4: at (-0.400, -0.144, -1.066)
H5: at (1.570, 1.521, 0.246)
H6: at (1.959, -1.301, 0.981)
H7: at (-0.390, -0.331, -2.139)
H8: at (-0.213, 0.919, -0.896)
H9: at (-2.061, -1.498, -0.646)
N10: at (0.534, -1.055, -0.430)
F11: at (-1.886, -0.091, 0.748)
C12: at (1.278, -0.606, 0.494)
C13: at (1.339, 0.800, 1.031)
C14: at (-1.788, -0.449, -0.562)

SMILES: FC/C=N\CC(F)F